# Enthalpies of isomers, calculated (isolated molecules, 298.15 K)

## C13H22O2 (±0.011 eV)

isomer: enthalpy above the lowest of these (eV)
- C=C[C@H]1C[C@@H](C(C)C)CC[C@@H]1OC(C)=O: 0.000
- C=C[C@H]1C[C@@H](C(C)C)CC[C@H]1OC(C)=O: 0.033
- C=C[C@H]1C[C@H](C(C)C)CC[C@H]1OC(C)=O: 0.071
- C=C[C@H]1C[C@H](C(C)C)CC[C@@H]1OC(C)=O: 0.082

## C7H13BrO2 (±0.02 eV)

- CC(C)C[C@H](Br)CC(=O)O: 0.000
- CCCC[C@H](Br)CC(=O)O: 0.069
- CC(=O)CCC[C@H](Br)CO: 0.838

## C14H20F3N7 (±0.015 eV)

- CC(C)c1cnnc2nn([C@H](C)N[C@H]3NCN[C@@H]3C(F)(F)F)cc12: 0.000
- CC(C)c1cnnc2nn([C@H](C)N[C@@H]3NCN[C@H]3C(F)(F)F)cc12: 0.075
- CC(C)c1cnnc2nn([C@H](C)N[C@@H]3NCN[C@@H]3C(F)(F)F)cc12: 0.090
- CC(C)c1cnnc2nn([C@H](C)N[C@H]3NCN[C@H]3C(F)(F)F)cc12: 0.172

## C13H12F3N3 (±0.013 eV)

- CNc1ccccc1/C=C/c1cnn(C(F)(F)F)c1: 0.000
- CNc1ccccc1/C=C\c1cnn(C(F)(F)F)c1: 0.016

## C9H18N2O2 (±0.02 eV)

- C[C@H](CC(=O)O)[C@H]1CCCN[C@@H]1N: 0.000
- CC(C)O[C@H]1CCCN(C(N)=O)C1: 0.072
- NC(=O)C[C@H]1CC[C@@H](CCO)NC1: 0.188
- CC(=O)N1CCCC[C@H]1NCCO: 0.514
- C[C@H]1CO[C@H](N(C)C)C[C@@H]1C(N)=O: 0.535
- CCO[C@H]1CC[C@H]2N[C@H](O)N[C@@H]2C1: 1.010
- COC(=O)CC(C)(C)[C@H]1CCNN1: 1.352
- CC(=O)N[C@H]1C[C@H]1N(C)CCCO: 1.548
- NC(=O)C1(NO)CCCCCCC1: 1.721
- CN(C)[C@]12COCC[C@H]1COCN2: 2.082
- ONCN[C@H]1C[C@@H]2CCCO[C@@H]2C1: 2.658
- NC[C@H]1CCCOC[C@H](/C=N/O)C1: 2.955

## C8H8ClN5O (±0.011 eV)

- O/N=C/[C@H](C#Cc1c[nH]nn1)[C@@]1(Cl)CN1: 0.000
- O/N=C/[C@H](C#Cc1c[nH]nn1)[C@]1(Cl)CN1: 0.008
- O/N=C\[C@H](C#Cc1c[nH]nn1)[C@@]1(Cl)CN1: 0.016
- O/N=C\[C@H](C#Cc1c[nH]nn1)[C@]1(Cl)CN1: 0.020